Calculated enthalpies of homolysis (gas phase, 298.15 K, machine-learned potential, ±0.6 kcal/mol)

C=CC=C(C(=O)C(F)F)c1ccc(N)cc1:

{"bond": "C-C", "radicals_formed": "vinyl radical ([CH]=C) + [CH]=C(C(=O)C(F)F)c1ccc(N)cc1", "enthalpy_of_homolysis_kcal_per_mol": 117.5}
{"bond": "C-C", "radicals_formed": "C=CC=[C]C(=O)C(F)F + Nc1cc[c]cc1", "enthalpy_of_homolysis_kcal_per_mol": 117.0}
{"bond": "C-H", "radicals_formed": "C=CC=C(C(=O)C(F)F)c1c[c]c(N)cc1 + hydrogen atom ([H])", "enthalpy_of_homolysis_kcal_per_mol": 113.3}
{"bond": "C-H", "radicals_formed": "C=CC=C(C(=O)C(F)F)c1[c]cc(N)cc1 + hydrogen atom ([H])", "enthalpy_of_homolysis_kcal_per_mol": 112.7}
{"bond": "C-H", "radicals_formed": "[CH]=CC=C(C(=O)C(F)F)c1ccc(N)cc1 + hydrogen atom ([H])", "enthalpy_of_homolysis_kcal_per_mol": 112.0}
{"bond": "C-F", "radicals_formed": "C=CC=C(C(=O)[CH]F)c1ccc(N)cc1 + fluorine atom ([F])", "enthalpy_of_homolysis_kcal_per_mol": 107.9}
{"bond": "C-N", "radicals_formed": "C=CC=C(C(=O)C(F)F)c1cc[c]cc1 + amino radical ([NH2])", "enthalpy_of_homolysis_kcal_per_mol": 104.6}
{"bond": "C-H", "radicals_formed": "C=C[C]=C(C(=O)C(F)F)c1ccc(N)cc1 + hydrogen atom ([H])", "enthalpy_of_homolysis_kcal_per_mol": 102.1}
{"bond": "C-H", "radicals_formed": "C=[C]C=C(C(=O)C(F)F)c1ccc(N)cc1 + hydrogen atom ([H])", "enthalpy_of_homolysis_kcal_per_mol": 95.4}
{"bond": "C-H", "radicals_formed": "C=CC=C(C(=O)[C](F)F)c1ccc(N)cc1 + hydrogen atom ([H])", "enthalpy_of_homolysis_kcal_per_mol": 94.9}
{"bond": "C-C", "radicals_formed": "C=CC=[C]c1ccc(N)cc1 + O=[C]C(F)F", "enthalpy_of_homolysis_kcal_per_mol": 91.1}
{"bond": "N-H", "radicals_formed": "C=CC=C(C(=O)C(F)F)c1ccc([NH])cc1 + hydrogen atom ([H])", "enthalpy_of_homolysis_kcal_per_mol": 90.8}
{"bond": "C-C", "radicals_formed": "C=CC=C([C]=O)c1ccc(N)cc1 + F[CH]F", "enthalpy_of_homolysis_kcal_per_mol": 80.1}

COC(O)(CC1CCC1)C1CC1:

{"bond": "C-H", "radicals_formed": "COC(O)(CC1CCC1)C1[CH]C1 + hydrogen atom ([H])", "enthalpy_of_homolysis_kcal_per_mol": 109.1}
{"bond": "C-H", "radicals_formed": "COC(O)(CC1CCC1)[C]1CC1 + hydrogen atom ([H])", "enthalpy_of_homolysis_kcal_per_mol": 108.4}
{"bond": "O-H", "radicals_formed": "COC([O])(CC1CCC1)C1CC1 + hydrogen atom ([H])", "enthalpy_of_homolysis_kcal_per_mol": 106.8}
{"bond": "C-H", "radicals_formed": "COC(O)(CC1[CH]CC1)C1CC1 + hydrogen atom ([H])", "enthalpy_of_homolysis_kcal_per_mol": 100.6}
{"bond": "C-H", "radicals_formed": "COC(O)(CC1C[CH]C1)C1CC1 + hydrogen atom ([H])", "enthalpy_of_homolysis_kcal_per_mol": 100.5}
{"bond": "C-O", "radicals_formed": "CO[C](CC1CCC1)C1CC1 + hydroxyl radical ([OH])", "enthalpy_of_homolysis_kcal_per_mol": 98.9}
{"bond": "C-H", "radicals_formed": "COC(O)([CH]C1CCC1)C1CC1 + hydrogen atom ([H])", "enthalpy_of_homolysis_kcal_per_mol": 98.4}
{"bond": "C-C", "radicals_formed": "CO[C](O)CC1CCC1 + [CH]1CC1", "enthalpy_of_homolysis_kcal_per_mol": 97.5}
{"bond": "C-H", "radicals_formed": "COC(O)(C[C]1CCC1)C1CC1 + hydrogen atom ([H])", "enthalpy_of_homolysis_kcal_per_mol": 97.5}
{"bond": "C-H", "radicals_formed": "[CH2]OC(O)(CC1CCC1)C1CC1 + hydrogen atom ([H])", "enthalpy_of_homolysis_kcal_per_mol": 96.3}
{"bond": "C-C", "radicals_formed": "[CH2]C(O)(OC)C1CC1 + [CH]1CCC1", "enthalpy_of_homolysis_kcal_per_mol": 91.7}
{"bond": "C-O", "radicals_formed": "methoxy radical (C[O]) + O[C](CC1CCC1)C1CC1", "enthalpy_of_homolysis_kcal_per_mol": 89.1}
{"bond": "C-C", "radicals_formed": "CO[C](O)C1CC1 + [CH2]C1CCC1", "enthalpy_of_homolysis_kcal_per_mol": 87.2}
{"bond": "C-O", "radicals_formed": "methyl radical ([CH3]) + [O]C(O)(CC1CCC1)C1CC1", "enthalpy_of_homolysis_kcal_per_mol": 83.7}